# Vibrations (computed, gas phase, harmonic)

## O[C@@H]1CN1c1ccco1, C6H7NO2

Harmonic vibrations (cm^-1): 43, 124, 166, 230, 324, 419, 449, 466, 610, 679, 694, 736, 802, 827, 876, 886, 897, 928, 993, 1026, 1076, 1096, 1109, 1128, 1157, 1186, 1249, 1255, 1306, 1350, 1415, 1446, 1506, 1556, 1658, 3133, 3195, 3236, 3263, 3281, 3294, 3824
Zero-point energy: 328.3 kJ/mol
Entropy at 298.15 K (vibrations below 60 cm^-1 counted as 60): 366.6 J/(mol K)
Rotational constants (GHz): 4.777, 1.024, 0.966

## OC[C@@H]1C[N@]1C(F)F, C4H7F2NO

Harmonic vibrations (cm^-1): 61, 126, 194, 229, 286, 378, 408, 478, 507, 552, 686, 765, 859, 964, 990, 1045, 1069, 1088, 1120, 1126, 1140, 1173, 1183, 1258, 1352, 1364, 1392, 1410, 1425, 1456, 1513, 1520, 3066, 3113, 3137, 3138, 3168, 3234, 3831
Zero-point energy: 309.9 kJ/mol
Entropy at 298.15 K (vibrations below 60 cm^-1 counted as 60): 363.8 J/(mol K)
Rotational constants (GHz): 2.545, 2.023, 1.496

## OC[C@@H]1C[N@@]1F, C3H6FNO

Harmonic vibrations (cm^-1): 113, 217, 255, 372, 430, 471, 594, 754, 794, 888, 969, 999, 1038, 1086, 1123, 1142, 1163, 1228, 1252, 1379, 1416, 1439, 1485, 1513, 3028, 3107, 3159, 3190, 3265, 3808
Zero-point energy: 249.3 kJ/mol
Entropy at 298.15 K (vibrations below 60 cm^-1 counted as 60): 323.0 J/(mol K)
Rotational constants (GHz): 8.072, 2.267, 2.220

## OC[C@@H]1C[N@]1F, C3H6FNO

Harmonic vibrations (cm^-1): 98, 203, 306, 383, 420, 485, 603, 734, 783, 865, 951, 969, 1071, 1089, 1111, 1154, 1180, 1244, 1259, 1363, 1413, 1444, 1488, 1510, 3060, 3116, 3152, 3178, 3252, 3829
Zero-point energy: 249.5 kJ/mol
Entropy at 298.15 K (vibrations below 60 cm^-1 counted as 60): 323.0 J/(mol K)
Rotational constants (GHz): 6.004, 3.072, 2.381

## OC[C@@H]1C[N@@]1OC(F)(F)F, C4H6F3NO2

Harmonic vibrations (cm^-1): 33, 69, 98, 119, 224, 290, 346, 384, 401, 424, 475, 518, 606, 635, 693, 778, 856, 881, 923, 974, 1026, 1079, 1096, 1130, 1158, 1168, 1218, 1239, 1249, 1297, 1297, 1357, 1410, 1454, 1497, 1508, 3025, 3107, 3150, 3192, 3252, 3818
Zero-point energy: 295.8 kJ/mol
Entropy at 298.15 K (vibrations below 60 cm^-1 counted as 60): 407.6 J/(mol K)
Rotational constants (GHz): 2.315, 0.868, 0.732

## OC[C@@H]1C[N@]1OC(F)(F)F, C4H6F3NO2

Harmonic vibrations (cm^-1): 33, 73, 128, 184, 204, 261, 381, 384, 443, 456, 498, 587, 619, 655, 695, 762, 798, 876, 935, 978, 986, 1050, 1097, 1120, 1144, 1173, 1237, 1242, 1257, 1287, 1298, 1388, 1420, 1433, 1499, 1505, 3032, 3108, 3153, 3167, 3255, 3835
Zero-point energy: 296.9 kJ/mol
Entropy at 298.15 K (vibrations below 60 cm^-1 counted as 60): 399.7 J/(mol K)
Rotational constants (GHz): 2.299, 0.945, 0.835